Electron affinities of radicals (computed, gas phase, 298.15 K, machine-learned potential, ±0.6 kcal/mol)

radical: anion | electron affinity (kcal/mol)
CNc1ccc([Si](C)(C)CC=N[O])o1: CNc1ccc([Si](C)(C)CC=N[O-])o1 | 36.9
C[N]c1ccc([Si](C)(C)CC=NO)o1: C[N-]c1ccc([Si](C)(C)CC=NO)o1 | 37.0
[CH2]S(=O)(=O)OCCC=C: C=CCCOS([CH2-])(=O)=O | 57.3